Computed bond dissociation enthalpies of [SiH3]c1ccc(-c2ccncc2)o1 (isolated molecules, 298.15 K, from a machine-learned potential, ±0.5 kcal/mol)

{"bond": "Si-H", "radicals_formed": "[SiH2]c1ccc(-c2ccncc2)o1 + [H] (hydrogen atom)", "bond_dissociation_enthalpy_kcal_per_mol": 90.2}
{"bond": "C-Si", "radicals_formed": "[SiH3] + [c]1ccc(-c2ccncc2)o1", "bond_dissociation_enthalpy_kcal_per_mol": 107.4}
{"bond": "C-H", "radicals_formed": "[SiH3]c1ccc(-c2c[c]ncc2)o1 + [H] (hydrogen atom)", "bond_dissociation_enthalpy_kcal_per_mol": 107.5}
{"bond": "C-H", "radicals_formed": "[SiH3]c1ccc(-c2[c]cncc2)o1 + [H] (hydrogen atom)", "bond_dissociation_enthalpy_kcal_per_mol": 113.3}
{"bond": "C-H", "radicals_formed": "[SiH3]c1[c]cc(-c2ccncc2)o1 + [H] (hydrogen atom)", "bond_dissociation_enthalpy_kcal_per_mol": 119.5}
{"bond": "C-H", "radicals_formed": "[SiH3]c1c[c]c(-c2ccncc2)o1 + [H] (hydrogen atom)", "bond_dissociation_enthalpy_kcal_per_mol": 119.6}
{"bond": "C-C", "radicals_formed": "[SiH3]c1cc[c]o1 + [c]1ccncc1", "bond_dissociation_enthalpy_kcal_per_mol": 126.8}